Tautomeric equilibria (calculated, gas phase, 298.15 K, from a machine-learned potential, ±0.4 kcal/mol)

tautomer A	tautomer B	ΔH (A to B) (kcal/mol)	ΔG (A to B) (kcal/mol)
CN1CC(C=O)CC1=O	CN1CC(=CO)CC1=O	7.7	7.5
CN1CC(C=O)CC1=O	CN1CC(C=O)C=C1O	26.8	27.0
CN1CC(C=O)CC1=O	CN1CC(=CO)C=C1O	31.8	32.1
CN1CC(CN)CC1=O	CN1CC(CN)C=C1O	28.0	28.4
CN1CC(Cl)CC1=O	CN1CC(Cl)C=C1O	24.4	24.7
CN1CC(N)CC1=O	CN1CC(N)C=C1O	26.9	27.2